# Tautomeric equilibria (computed, gas phase, 298.15 K, ±0.5 kcal/mol)

tautomer A	tautomer B	ΔH (A to B) (kcal/mol)	ΔG (A to B) (kcal/mol)
CC(=O)C(C)CC[N+](=O)[O-]	CC(O)=C(C)CC[N+](=O)[O-]	10.5	10.8
CC(=O)C(C)CC[N+](=O)[O-]	C=C(O)C(C)CC=[N+]([O-])O	23.6	24.8
CC(=O)C(C)CC[N+](=O)[O-]	C=C(O)C(C)CC[N+](=O)[O-]	12.0	12.3
CC(=O)C(C)CC[N+](=O)[O-]	CC(=O)C(C)CC=[N+]([O-])O	12.0	11.4
C#Cc1ccc2ccc(S)nc2c1	C#Cc1ccc2ccc(=S)[nH]c2c1	-2.1	-1.8
C#Cc1ccc2ccc(S)nc2c1	C#Cc1ccc2c(c1)=NC(=S)CC=2	38.4	38.0
O=C(c1ccc(Cl)cc1)C1CO1	OC(=C1CO1)c1ccc(Cl)cc1	18.9	18.5
CC(=O)c1ccc(C#N)cc1	C=C(O)c1ccc(C#N)cc1	11.2	11.6